## Geometry (computed, isolated molecules, Å, at the energy minimum)

14
C4H7Cl2F
F -0.49 1.21 -2.49
C -0.91 0.08 -0.48
H 1.68 0.00 0.75
H 1.10 -0.71 2.26
H -1.17 -0.92 1.39
H -0.03 -1.72 0.31
C 0.81 -0.12 1.40
Cl 0.41 1.51 2.03
C 0.12 0.55 -1.47
H -1.40 0.98 -0.11
C -0.36 -0.74 0.67
H 0.86 1.22 -1.04
H -1.66 -0.50 -1.03
Cl 1.03 -0.82 -2.17
SMILES: F[C@H](Cl)CCCCl

14
C3H8ClFSi
Cl -1.57 2.26 1.10
H 0.01 2.40 -0.60
Si 0.07 -2.13 -0.49
F 0.94 2.71 1.13
H 0.39 0.19 1.47
H -0.47 0.04 -1.48
H 1.45 -2.22 -1.02
H -1.50 -0.29 -0.11
C 0.42 0.53 0.43
H -0.82 -2.93 -1.35
H 1.46 0.48 0.10
C 0.04 1.99 0.40
H 0.06 -2.69 0.88
C -0.47 -0.34 -0.46
SMILES: F[C@H](Cl)CC[SiH3]

14
C4H5BrClF3
H 1.31 -0.27 -0.72
H 0.16 0.40 1.41
H -0.70 2.02 -1.07
Br 1.37 2.63 0.14
Cl -2.05 0.32 0.66
F -0.77 -1.89 2.19
H 0.74 1.73 -2.08
C 0.28 0.11 -0.73
H -0.27 -0.43 -1.49
C 0.29 1.58 -1.10
C -0.34 -0.16 0.63
C -0.24 -1.63 1.00
F -0.84 -2.42 0.10
F 1.05 -1.99 1.05
SMILES: FC(F)(F)[C@H](Cl)CCBr

14
C4H5BrClF3
H -0.78 0.69 2.59
H -0.88 0.28 -1.18
F 2.13 -0.98 -1.02
C -0.11 -0.30 -0.68
H -0.44 -1.33 -0.62
Br -2.37 1.55 0.93
F 1.56 0.97 -1.74
H 0.58 1.27 0.63
F 0.86 -0.80 -2.75
Cl -1.75 -1.29 1.85
C 0.18 0.26 0.71
C -1.03 0.31 1.61
H 0.93 -0.36 1.21
C 1.11 -0.28 -1.55
SMILES: FC(F)(F)CC[C@H](Cl)Br

17
C5H7Cl2F3
Cl -1.97 1.35 -0.94
C -1.27 -0.24 -0.49
H -2.50 -0.51 1.26
H -3.27 -1.00 -0.26
C 0.01 -0.05 0.29
Cl -1.85 -2.66 0.57
C -2.34 -0.97 0.29
H 0.82 1.64 -0.80
H -0.20 0.54 1.19
H 0.35 -1.03 0.62
C 1.11 0.63 -0.53
F 2.26 1.42 1.37
F 2.87 -0.49 0.58
F 3.35 1.32 -0.50
H -1.08 -0.75 -1.43
H 1.31 0.07 -1.44
C 2.40 0.72 0.23
SMILES: FC(F)(F)CC[C@H](Cl)CCl

21
C8H8ClF3O
H -2.96 0.40 -2.14
C 0.25 -0.52 1.37
H 0.69 -1.00 -0.70
O -1.70 0.48 -0.50
C -2.12 0.92 -1.72
H 0.41 2.90 -1.11
C 0.01 0.96 1.15
F 2.21 -3.05 -0.47
H 0.71 -0.66 2.35
C -0.37 2.16 -1.13
F 0.31 -3.29 0.51
C -1.34 1.94 -2.16
C 1.43 -2.56 0.50
Cl -1.00 1.59 2.51
C 1.15 -1.10 0.28
C -0.64 1.26 -0.15
H -0.71 -1.04 1.38
H 0.94 1.52 1.20
H 2.11 -0.59 0.25
H -1.44 2.47 -3.09
F 2.06 -2.78 1.66
SMILES: FC(F)(F)CC[C@H](Cl)c1ccco1